Conformers, computed (isolated molecules, atoms numbered as in the SMILES, hydrogens last, from a machine-learned potential, ±0.4 kJ/mol)

**CS(=O)(=O)c1cccc(S)c1C(O)(F)F**

conformer: shape, ΔE (kJ/mol)
1: C1-S2-C5-C6 -99°; C8-C9-S10-H22 -11°; C9-C11-C12-O13 -102°; C11-C12-O13-H23 -64°; hydrogen bond O13-H···O4 1.78 Å, 0.00
2: C1-S2-C5-C6 97°; C8-C9-S10-H22 160°; C9-C11-C12-O13 94°; C11-C12-O13-H23 63°; hydrogen bond O13-H···O4 1.84 Å, 3.62

**CS(=O)(=O)c1cccc2c(O)cccc12**

1: C1-S2-C5-C6 107°; C9-C10-O11-H22 179°, 0.00
2: C1-S2-C5-C6 -109°; C9-C10-O11-H22 2°, 8.49
3: C1-S2-C5-C6 0°; C9-C10-O11-H22 179°, 14.67